Computed reaction energies (gas phase, 298.15 K, ±3 kJ/mol)

reaction	type	ΔH (kJ/mol)
C#CN1CCOC([N+](=O)[O-])C1 + 3 hydrogen ([H][H]) → C#CN1CCOC(N)C1 + 2 water (O)	reduction of the nitro group with hydrogen	-464.2